Enthalpies of homolysis of CN(C)CNC(=O)NCO, computed (gas phase, 298.15 K, ±2 kJ/mol):

bond: radicals formed | enthalpy of homolysis (kJ/mol)
O-H: CN(C)CNC(=O)NC[O] + [H] (hydrogen atom) | 452
N-H: CN(C)CNC(=O)[N]CO + [H] (hydrogen atom) | 450
N-H: CN(C)C[N]C(=O)NCO + [H] (hydrogen atom) | 443
C-N: CN(C)C[NH] + O=[C]NCO | 414
C-N: CN(C)CN[C]=O + [NH]CO | 408
C-N: CN(C)CNC([NH])=O + [CH2]O | 401
C-H: [CH2]N(C)CNC(=O)NCO + [H] (hydrogen atom) | 397
C-O: [CH2]NC(=O)NCN(C)C + [OH] (hydroxyl radical) | 394
C-H: CN(C)CNC(=O)N[CH]O + [H] (hydrogen atom) | 393
C-H: CN(C)[CH]NC(=O)NCO + [H] (hydrogen atom) | 389
C-N: [CH2]N(C)C + [NH]C(=O)NCO | 370
C-N: [CH3] (methyl radical) + C[N]CNC(=O)NCO | 341
C-N: C[N]C + [CH2]NC(=O)NCO | 327